Calculated positions (Å), molecules relaxed and distorted. Atoms in the order of the SMILES, hydrogens last

# C#CC/C=C/C(=C)c1ccccc1

2.549 eV higher:
atom	x (Å)	y (Å)	z (Å)
C1	-2.603	-1.498	-3.543
C2	-1.474	-1.473	-3.293
C3	0.086	-1.357	-2.963
C4	0.311	-0.675	-1.649
C5	0.965	0.394	-1.421
C6	1.273	0.942	-0.190
C7	2.170	1.941	0.023
C8	0.540	0.570	1.091
C9	-0.962	0.563	1.097
C10	-1.575	0.265	2.228
C11	-0.940	-0.226	3.330
C12	0.384	-0.198	3.389
C13	1.074	0.203	2.254
H14	-3.637	-1.618	-3.817
H15	0.445	-2.243	-3.031
H16	0.492	-0.654	-3.697
H17	-0.339	-1.186	-0.811
H18	1.441	0.879	-2.334
H19	2.707	2.311	-0.881
H20	2.425	2.444	0.974
H21	-1.458	0.839	0.127
H22	-2.749	0.126	2.216
H23	-1.558	-0.515	4.331
H24	0.907	-0.367	4.290
H25	2.161	0.191	2.237

Relaxed:
atom	x (Å)	y (Å)	z (Å)
C1	-2.597	-1.502	-3.573
C2	-1.423	-1.402	-3.327
C3	-0.002	-1.279	-2.993
C4	0.202	-0.680	-1.630
C5	0.952	0.406	-1.414
C6	1.218	1.020	-0.111
C7	2.159	1.973	-0.003
C8	0.457	0.581	1.086
C9	-0.941	0.553	1.080
C10	-1.645	0.183	2.219
C11	-0.963	-0.173	3.379
C12	0.426	-0.150	3.395
C13	1.131	0.224	2.255
H14	-3.632	-1.593	-3.797
H15	0.448	-2.274	-3.031
H16	0.500	-0.672	-3.746
H17	-0.294	-1.177	-0.805
H18	1.442	0.879	-2.259
H19	2.729	2.289	-0.866
H20	2.366	2.452	0.943
H21	-1.474	0.834	0.182
H22	-2.725	0.172	2.201
H23	-1.512	-0.467	4.262
H24	0.963	-0.428	4.290
H25	2.212	0.231	2.262

# N#CC[C@H](CC=O)CC1CC1

0.658 eV higher:
atom	x (Å)	y (Å)	z (Å)
N1	-1.043	0.464	-3.635
C2	-1.323	0.698	-2.538
C3	-1.615	0.992	-1.133
C4	-0.446	0.606	-0.214
C5	0.820	1.366	-0.581
C6	0.855	2.920	-0.406
O7	-0.192	3.429	0.123
C8	-0.225	-0.907	-0.231
C9	0.771	-1.391	0.789
C10	0.341	-1.506	2.225
C11	0.586	-2.746	1.407
H12	-2.510	0.440	-0.848
H13	-1.836	2.054	-1.040
H14	-0.741	0.904	0.795
H15	1.667	1.018	0.018
H16	1.104	1.185	-1.623
H17	1.642	3.417	-0.686
H18	0.082	-1.220	-1.233
H19	-1.183	-1.396	-0.032
H20	1.800	-1.097	0.627
H21	-0.686	-1.256	2.452
H22	1.049	-1.260	3.000
H23	1.467	-3.330	1.629
H24	-0.274	-3.319	1.096

Relaxed:
atom	x (Å)	y (Å)	z (Å)
N1	-1.043	0.464	-3.635
C2	-1.323	0.698	-2.538
C3	-1.615	0.992	-1.133
C4	-0.446	0.606	-0.214
C5	0.820	1.366	-0.581
C6	0.747	2.852	-0.369
O7	-0.192	3.429	0.123
C8	-0.225	-0.907	-0.231
C9	0.771	-1.391	0.789
C10	0.341	-1.506	2.225
C11	0.586	-2.746	1.407
H12	-2.510	0.440	-0.848
H13	-1.836	2.054	-1.040
H14	-0.741	0.904	0.795
H15	1.667	1.018	0.018
H16	1.104	1.185	-1.623
H17	1.642	3.417	-0.686
H18	0.082	-1.220	-1.233
H19	-1.183	-1.396	-0.032
H20	1.800	-1.097	0.627
H21	-0.686	-1.256	2.452
H22	1.049	-1.260	3.000
H23	1.467	-3.330	1.629
H24	-0.274	-3.319	1.096

# C#CC/C=C/C=N/C(C)(C)C

1.852 eV higher:
atom	x (Å)	y (Å)	z (Å)
C1	1.640	2.401	-4.191
C2	1.378	2.898	-3.171
C3	1.048	3.466	-1.804
C4	0.498	2.497	-0.819
C5	0.430	1.118	-0.915
C6	-0.030	0.335	0.152
N7	-0.085	-0.816	-0.029
C8	-0.574	-1.716	1.155
C9	-0.627	-3.147	0.606
C10	0.347	-1.549	2.234
C11	-2.016	-1.318	1.602
H12	1.822	1.913	-5.098
H13	0.228	4.273	-1.951
H14	1.927	3.956	-1.514
H15	0.325	3.013	0.153
H16	0.743	0.730	-1.829
H17	-0.273	0.813	1.093
H18	-0.962	-3.843	1.457
H19	0.402	-3.473	0.349
H20	-1.282	-3.338	-0.138
H21	0.364	-0.624	2.731
H22	1.398	-1.872	2.026
H23	0.105	-2.243	3.128
H24	-1.991	-0.234	1.904
H25	-2.683	-1.293	0.743
H26	-2.346	-1.897	2.424

Relaxed:
atom	x (Å)	y (Å)	z (Å)
C1	1.610	2.375	-4.180
C2	1.354	2.888	-3.121
C3	1.041	3.495	-1.831
C4	0.584	2.522	-0.781
C5	0.456	1.201	-0.942
C6	0.004	0.341	0.143
N7	-0.116	-0.916	-0.019
C8	-0.581	-1.725	1.125
C9	-0.621	-3.169	0.644
C10	0.393	-1.602	2.294
C11	-1.983	-1.289	1.547
H12	1.838	1.925	-5.115
H13	0.269	4.255	-1.971
H14	1.920	4.029	-1.463
H15	0.345	2.961	0.181
H16	0.685	0.724	-1.886
H17	-0.223	0.845	1.091
H18	-0.959	-3.834	1.440
H19	0.371	-3.483	0.321
H20	-1.297	-3.263	-0.205
H21	0.424	-0.585	2.685
H22	1.398	-1.879	1.978
H23	0.091	-2.265	3.105
H24	-1.987	-0.266	1.924
H25	-2.665	-1.345	0.699
H26	-2.356	-1.941	2.336

# C=CO[C@H]([SiH3])/C=C\OC(C)=O

1.179 eV higher:
atom	x (Å)	y (Å)	z (Å)
C1	1.278	1.125	2.986
C2	2.060	1.664	1.952
O3	2.044	1.303	0.616
C4	1.079	0.374	0.250
Si5	1.894	-1.406	0.449
C6	0.888	0.544	-1.236
C7	-0.164	0.333	-1.923
O8	-1.375	-0.227	-1.219
C9	-2.472	-0.364	-1.937
C10	-3.598	-0.801	-1.025
O11	-2.563	-0.153	-3.083
H12	0.579	0.321	2.825
H13	1.498	1.540	3.977
H14	2.803	2.422	2.240
H15	0.176	0.508	0.783
H16	0.761	-2.436	0.172
H17	2.202	-1.684	1.883
H18	2.999	-1.671	-0.420
H19	1.844	0.868	-1.750
H20	-0.334	0.388	-3.079
H21	-3.277	-1.812	-0.572
H22	-3.754	-0.062	-0.238
H23	-4.447	-0.955	-1.591

Relaxed:
atom	x (Å)	y (Å)	z (Å)
C1	1.304	1.122	2.951
C2	2.053	1.636	1.974
O3	2.048	1.329	0.656
C4	1.113	0.329	0.221
Si5	1.811	-1.423	0.482
C6	0.917	0.537	-1.243
C7	-0.213	0.294	-1.899
O8	-1.322	-0.147	-1.200
C9	-2.467	-0.339	-1.917
C10	-3.566	-0.804	-1.016
O11	-2.547	-0.154	-3.099
H12	0.576	0.342	2.806
H13	1.443	1.504	3.949
H14	2.784	2.408	2.167
H15	0.160	0.459	0.739
H16	0.751	-2.389	0.132
H17	2.252	-1.646	1.871
H18	2.954	-1.582	-0.435
H19	1.775	0.866	-1.813
H20	-0.352	0.410	-2.961
H21	-3.282	-1.747	-0.553
H22	-3.719	-0.077	-0.221
H23	-4.474	-0.928	-1.593

# c1cnc([C@H]2CO2)c([C@@H]2CO2)c1

5.625 eV higher:
atom	x (Å)	y (Å)	z (Å)
C1	-2.090	-0.198	-1.447
C2	-2.580	0.025	-0.464
N3	-1.866	0.292	0.671
C4	-0.561	0.175	0.671
C5	0.273	0.303	1.724
C6	-0.121	-0.242	3.145
O7	0.968	-0.802	2.317
C8	0.199	-0.282	-0.580
C9	1.610	-0.360	-0.797
C10	2.455	0.544	-1.535
O11	1.935	-0.671	-2.067
C12	-0.664	-0.359	-1.693
H13	-2.798	-0.292	-2.587
H14	-3.527	0.319	-0.221
H15	1.027	1.225	1.786
H16	-0.981	-0.942	3.068
H17	0.286	0.228	4.041
H18	1.974	-0.958	0.123
H19	1.983	1.369	-1.929
H20	3.413	0.752	-1.315
H21	-0.379	-0.607	-2.682

Relaxed:
atom	x (Å)	y (Å)	z (Å)
C1	-2.112	-0.193	-1.633
C2	-2.620	0.147	-0.387
N3	-1.856	0.313	0.697
C4	-0.540	0.145	0.559
C5	0.296	0.361	1.776
C6	-0.100	-0.207	3.057
O7	0.962	-0.801	2.296
C8	0.069	-0.195	-0.655
C9	1.543	-0.369	-0.739
C10	2.372	0.585	-1.488
O11	2.063	-0.703	-2.024
C12	-0.742	-0.370	-1.768
H13	-2.778	-0.323	-2.472
H14	-3.682	0.289	-0.244
H15	0.921	1.248	1.773
H16	-1.012	-0.785	3.097
H17	0.215	0.273	3.973
H18	2.003	-0.903	0.083
H19	1.884	1.413	-1.988
H20	3.407	0.728	-1.206
H21	-0.295	-0.649	-2.712

# CC(=O)[C@H](CO)COc1ccccc1

Relaxed:
atom	x (Å)	y (Å)	z (Å)
C1	1.411	2.304	-0.191
C2	1.634	1.349	-1.327
O3	2.257	1.673	-2.321
C4	1.043	-0.047	-1.205
C5	1.722	-1.017	-2.165
O6	1.440	-0.724	-3.518
C7	-0.469	-0.017	-1.472
O8	-1.204	0.616	-0.436
C9	-1.348	-0.046	0.748
C10	-1.901	0.705	1.787
C11	-2.111	0.123	3.027
C12	-1.772	-1.210	3.249
C13	-1.221	-1.950	2.214
C14	-1.002	-1.377	0.961
H15	1.888	3.255	-0.407
H16	1.812	1.880	0.731
H17	0.341	2.434	-0.037
H18	1.198	-0.396	-0.180
H19	1.347	-2.025	-1.983
H20	2.799	-1.021	-1.979
H21	1.821	0.147	-3.674
H22	-0.687	0.553	-2.370
H23	-0.830	-1.035	-1.636
H24	-2.164	1.735	1.597
H25	-2.542	0.713	3.823
H26	-1.936	-1.662	4.216
H27	-0.954	-2.985	2.371
H28	-0.573	-1.979	0.175

0.571 eV higher:
atom	x (Å)	y (Å)	z (Å)
C1	1.396	2.300	-0.198
C2	1.634	1.336	-1.343
O3	2.286	1.682	-2.278
C4	1.084	-0.061	-1.193
C5	1.757	-0.987	-2.135
O6	1.438	-0.714	-3.515
C7	-0.473	-0.026	-1.481
O8	-1.215	0.595	-0.466
C9	-1.369	-0.047	0.751
C10	-1.883	0.727	1.808
C11	-2.149	0.072	3.015
C12	-1.785	-1.173	3.256
C13	-1.226	-1.915	2.222
C14	-0.966	-1.394	0.975
H15	1.871	3.267	-0.433
H16	1.791	1.878	0.727
H17	0.358	2.420	-0.051
H18	1.195	-0.399	-0.166
H19	1.311	-2.057	-1.965
H20	2.796	-1.017	-1.974
H21	1.839	0.151	-3.720
H22	-0.678	0.560	-2.349
H23	-0.820	-1.027	-1.655
H24	-2.176	1.725	1.578
H25	-2.555	0.730	3.805
H26	-1.916	-1.658	4.215
H27	-0.959	-2.978	2.401
H28	-0.580	-1.990	0.156